Effects of one substituent (computed, gas phase):

Length of the C#C bond:

| substituent | molecule | length of the C#C bond (Å) |
| --- | --- | --- |
| methoxycarbonyl | COC(=O)CC#CCCN | 1.205 |
| bromo | NCCC#CCBr | 1.207 |
| cyclopropyl | NCCC#CCC1CC1 | 1.208 |
| tert-butyl | CC(C)(C)CC#CCCN | 1.208 |
| nitro | NCCC#CC[N+](=O)[O-] | 1.205 |
| cyano | N#CCC#CCCN | 1.205 |
| methylsulfonyl | CS(=O)(=O)CC#CCCN | 1.206 |
| isopropyl | CC(C)CC#CCCN | 1.208 |

Length of the C-C bond:

| substituent | molecule | length of the C-C bond (Å) |
| --- | --- | --- |
| acetoxy | CC(=O)OCNC(=O)CN=[N+]=[N-] | 1.516 |
| formyl | [N-]=[N+]=NCC(=O)NCC=O | 1.515 |
| H | CNC(=O)CN=[N+]=[N-] | 1.517 |
| phenyl | [N-]=[N+]=NCC(=O)NCc1ccccc1 | 1.517 |
| vinyl | C=CCNC(=O)CN=[N+]=[N-] | 1.518 |
| methyl | CCNC(=O)CN=[N+]=[N-] | 1.517 |
| benzyl | [N-]=[N+]=NCC(=O)NCCc1ccccc1 | 1.524 |
| mercapto | [N-]=[N+]=NCC(=O)NCS | 1.515 |

Length of the N:O bond:

| substituent | molecule | length of the N:O bond (Å) |
| --- | --- | --- |
| amino | N#Cc1cc(N)on1 | 1.396 |
| nitro | N#Cc1cc([N+](=O)[O-])on1 | 1.377 |
| cyano | N#Cc1cc(C#N)on1 | 1.371 |
| cyclopropyl | N#Cc1cc(C2CC2)on1 | 1.380 |
| chloro | N#Cc1cc(Cl)on1 | 1.383 |
| isopropyl | CC(C)c1cc(C#N)no1 | 1.380 |
| bromo | N#Cc1cc(Br)on1 | 1.384 |
| methoxy | COc1cc(C#N)no1 | 1.392 |